Conformers (computed, isolated molecules, atoms numbered as in the SMILES, hydrogens last, machine-learned potential, ±0.4 kJ/mol)

C#CC/C=C\c1cccc(OC)c1:

| conformer | shape | relative energy (kJ/mol) |
| --- | --- | --- |
| 1 | C2-C3-C4-C5 101°; C4-C5-C6-C7 141°; C9-C10-O11-C12 -179° | 0.0 |
| 2 | C2-C3-C4-C5 -104°; C4-C5-C6-C7 41°; C9-C10-O11-C12 179° | 3.3 |
| 3 | C2-C3-C4-C5 104°; C4-C5-C6-C7 -40°; C9-C10-O11-C12 0° | 3.6 |

CC(=O)NC/C(=N/O)P(C)C:

| conformer | shape | relative energy (kJ/mol) |
| --- | --- | --- |
| 1 | C1-C2-N4-C5 -180°; C2-N4-C5-C6 129°; N4-C5-C6-N7 106°; C6-N7-O8-H18 178°; C5-C6-P9-C10 -132° | 0.0 |
| 2 | C1-C2-N4-C5 179°; C2-N4-C5-C6 -177°; N4-C5-C6-N7 1°; C6-N7-O8-H18 175°; C5-C6-P9-C10 -19° | 0.2 |
| 3 | C1-C2-N4-C5 177°; C2-N4-C5-C6 131°; N4-C5-C6-N7 106°; C6-N7-O8-H18 -174°; C5-C6-P9-C10 125° | 2.4 |